## Heats of reaction (calculated, isolated molecules, 298.15 K, ±4 kJ/mol)

reaction                                                              type                                                          reaction enthalpy (kJ/mol)  Gibbs energy of reaction (kJ/mol)
COCC(Br)C(Br)c1cccc(C(F)(F)F)c1 -> COCC=Cc1cccc(C(F)(F)F)c1 + BrBr    reverse of the addition of bromine to the C=C bond            109.2                       57.0
COCCCc1cccc(C(F)(F)F)c1 -> COCC=Cc1cccc(C(F)(F)F)c1 + [H][H]          reverse of the hydrogenation of the C=C bond                  119.9                       79.7
COCC=Cc1cc(Cl)cc(C(F)(F)F)c1 + Cl -> COCC=Cc1cccc(C(F)(F)F)c1 + ClCl  reverse of the chlorination of the aromatic ring              119.6                       117.2
COCC=Cc1cc(C(F)(F)F)ccc1Cl + Cl -> COCC=Cc1cccc(C(F)(F)F)c1 + ClCl    reverse of the chlorination of the aromatic ring              117.6                       114.2
C=CCOC + Cc1cccc(C(F)(F)F)c1 -> COCC=Cc1cccc(C(F)(F)F)c1 + C          reverse of the exchange of groups with methane                -29.4                       -18.1
COCC(Cl)Cc1cccc(C(F)(F)F)c1 -> COCC=Cc1cccc(C(F)(F)F)c1 + Cl          reverse of the addition of hydrogen chloride to the C=C bond  63.3                        13.3
FC(F)(F)c1cccc(C=CCOCCl)c1 + Cl -> COCC=Cc1cccc(C(F)(F)F)c1 + ClCl    reverse of the chlorination of a saturated carbon             133.4                       128.6
COCC1CC=CCC1c1cccc(C(F)(F)F)c1 -> COCC=Cc1cccc(C(F)(F)F)c1 + C=CC=C   reverse of the Diels-Alder reaction with 1,3-butadiene        165.1                       99.1